Conformers of CN(C[C@H]1CO1)C(=O)CCCl (computed, gas phase, atoms numbered as in the SMILES, hydrogens last, from a machine-learned potential, ±0.1 kcal/mol)

conformer	shape	relative energy (kcal/mol)
1	C1-N2-C3-C4 -90°; N2-C3-C4-C5 -26°; C1-N2-C7-O8 -179°; N2-C7-C9-C10 -177°; C7-C9-C10-Cl11 180°	0.00
2	C1-N2-C3-C4 -82°; N2-C3-C4-C5 -24°; C1-N2-C7-O8 174°; N2-C7-C9-C10 125°; C7-C9-C10-Cl11 -70°	0.03
3	C1-N2-C3-C4 77°; N2-C3-C4-C5 -145°; C1-N2-C7-O8 -169°; N2-C7-C9-C10 178°; C7-C9-C10-Cl11 179°	0.09
4	C1-N2-C3-C4 -90°; N2-C3-C4-C5 -26°; C1-N2-C7-O8 178°; N2-C7-C9-C10 -162°; C7-C9-C10-Cl11 75°	0.83
5	C1-N2-C3-C4 84°; N2-C3-C4-C5 97°; C1-N2-C7-O8 -173°; N2-C7-C9-C10 179°; C7-C9-C10-Cl11 179°	1.52